A molecule relaxed and distorted: computed positions (Å); atoms in the order of the SMILES, hydrogens last

COC/C=C(\C)C(C)C:

Relaxed:
atom	x (Å)	y (Å)	z (Å)
C1	0.637	-1.480	2.836
O2	0.572	-0.118	3.195
C3	-0.314	0.610	2.357
C4	0.252	0.809	0.985
C5	-0.228	0.351	-0.179
C6	-1.487	-0.459	-0.312
C7	0.518	0.654	-1.461
C8	1.083	-0.615	-2.102
C9	-0.350	1.413	-2.464
H10	0.987	-1.610	1.809
H11	1.335	-1.957	3.517
H12	-0.343	-1.957	2.935
H13	-1.288	0.115	2.331
H14	-0.442	1.574	2.848
H15	1.176	1.378	0.963
H16	-1.308	-1.349	-0.914
H17	-2.265	0.116	-0.815
H18	-1.878	-0.781	0.648
H19	1.361	1.294	-1.193
H20	0.285	-1.274	-2.447
H21	1.693	-0.360	-2.969
H22	1.703	-1.168	-1.398
H23	-0.756	2.323	-2.024
H24	-1.182	0.798	-2.808
H25	0.239	1.688	-3.338

25.3 kcal/mol higher:
atom	x (Å)	y (Å)	z (Å)
C1	0.637	-1.480	2.836
O2	0.572	-0.118	3.195
C3	-0.314	0.610	2.357
C4	0.252	0.809	0.985
C5	-0.228	0.351	-0.179
C6	-1.487	-0.459	-0.312
C7	0.349	0.526	-1.515
C8	1.083	-0.615	-2.102
C9	-0.350	1.413	-2.464
H10	0.987	-1.610	1.809
H11	1.335	-1.957	3.517
H12	-0.343	-1.957	2.935
H13	-1.288	0.115	2.331
H14	-0.442	1.574	2.848
H15	1.176	1.378	0.963
H16	-1.308	-1.349	-0.914
H17	-2.265	0.116	-0.815
H18	-1.878	-0.781	0.648
H19	1.361	1.294	-1.193
H20	0.285	-1.274	-2.447
H21	1.693	-0.360	-2.969
H22	1.703	-1.168	-1.398
H23	-0.756	2.323	-2.024
H24	-1.182	0.798	-2.808
H25	0.239	1.688	-3.338